Bond dissociation enthalpies (calculated, gas phase, 298.15 K, machine-learned potential, ±0.02 eV)

CN(C)CPC(F)(F)F

bond	radicals formed	bond dissociation enthalpy (eV)
C-N	[CH3] + C[N]CPC(F)(F)F	3.387
C-N	C[N]C + [CH2]PC(F)(F)F	3.228
C-P	[CH2]N(C)C + FC(F)(F)[PH]	2.776
C-P	CN(C)C[PH] + F[C](F)F	3.208
C-F	CN(C)CP[C](F)F + [F]	5.261
C-H	[CH2]N(C)CPC(F)(F)F + [H]	3.973
C-H	CN(C)[CH]PC(F)(F)F + [H]	3.697
P-H	CN(C)C[P]C(F)(F)F + [H]	3.532

CC(=O)OCNC(=O)NCCl

bond	radicals formed	bond dissociation enthalpy (eV)
C-C	[CH3] + O=[C]OCNC(=O)NCCl	4.132
C-O	C[C]=O + [O]CNC(=O)NCCl	4.396
C-O	CC([O])=O + [CH2]NC(=O)NCCl	3.807
C-N	[CH2]OC(C)=O + [NH]C(=O)NCCl	4.183
C-N	CC(=O)OC[NH] + O=[C]NCCl	4.302
C-N	CC(=O)OCN[C]=O + [NH]CCl	4.159
C-N	CC(=O)OCNC([NH])=O + [CH2]Cl	3.983
C-Cl	[CH2]NC(=O)NCOC(C)=O + [Cl]	3.451
C-H	[CH2]C(=O)OCNC(=O)NCCl + [H]	4.273
C-H	CC(=O)O[CH]NC(=O)NCCl + [H]	4.280
N-H	CC(=O)OC[N]C(=O)NCCl + [H]	4.711
N-H	CC(=O)OCNC(=O)[N]CCl + [H]	4.618
C-H	CC(=O)OCNC(=O)N[CH]Cl + [H]	4.157

CC(=O)OC1CCC(=O)C(Cl)C1

bond	radicals formed	bond dissociation enthalpy (eV)
C-C	[CH3] + O=[C]OC1CCC(=O)C(Cl)C1	4.105
C-O	C[C]=O + [O]C1CCC(=O)C(Cl)C1	4.391
C-O	CC([O])=O + O=C1CC[CH]CC1Cl	3.899
C-Cl	CC(=O)OC1C[CH]C(=O)CC1 + [Cl]	3.220
C-H	[CH2]C(=O)OC1CCC(=O)C(Cl)C1 + [H]	4.272
C-H	CC(=O)O[C]1CCC(=O)C(Cl)C1 + [H]	4.342
C-H	CC(=O)OC1[CH]CC(=O)C(Cl)C1 + [H]	4.342
C-H	CC(=O)OC1C[CH]C(=O)C(Cl)C1 + [H]	4.041
C-H	CC(=O)OC1CCC(=O)[C](Cl)C1 + [H]	3.792
C-H	CC(=O)OC1[CH]C(Cl)C(=O)CC1 + [H]	4.281

CN(C)c1cccc(NO)c1

bond	radicals formed	bond dissociation enthalpy (eV)
C-N	[CH3] + C[N]c1cccc(NO)c1	3.018
C-N	C[N]C + ONc1c[c]ccc1	4.099
C-N	CN(C)c1c[c]ccc1 + [NH]O	3.653
N-O	CN(C)c1cccc([NH])c1 + [OH]	2.168
C-H	[CH2]N(C)c1cccc(NO)c1 + [H]	3.901
C-H	CN(C)c1[c]ccc(NO)c1 + [H]	4.863
C-H	CN(C)c1c[c]cc(NO)c1 + [H]	4.868
C-H	CN(C)c1cc[c]c(NO)c1 + [H]	4.961
N-H	CN(C)c1cccc([N]O)c1 + [H]	3.206
O-H	CN(C)c1cccc(N[O])c1 + [H]	3.055
C-H	CN(C)c1[c]c(NO)ccc1 + [H]	4.874